# Computed electron affinities of radicals (isolated molecules, 298.15 K, ±0.5 kcal/mol)

radical,anion,electron affinity (kcal/mol)
[CH2]S(=O)(=O)c1ccc2nc(C(F)(F)F)[nH]c2c1,[CH2-]S(=O)(=O)c1ccc2nc(C(F)(F)F)[nH]c2c1,60.3
CS(=O)(=O)c1ccc2c(c1)[N]C(C(F)(F)F)=N2,CS(=O)(=O)c1ccc2nc(C(F)(F)F)[n-]c2c1,99.8
[CH2]S(=O)(=O)c1cc2ccc(C=O)cc2o1,[CH2-]S(=O)(=O)c1cc2ccc(C=O)cc2o1,67.7
[CH2]C(=O)OCC=Cc1cccc(OC)c1,[CH2-]C(=O)OCC=Cc1cccc(OC)c1,47.7
[C]#Cc1nccc(CN)n1,[C-]#Cc1nccc(CN)n1,81.9
C#Cc1nccc(C[NH])n1,C#Cc1nccc(C[NH-])n1,33.0
CCCCC[CH]C(=O)O,CCCCC[CH-]C(=O)O,39.5
CCCCCCC([O])=O,CCCCCCC(=O)[O-],78.7
[CH2]C(=O)OCNS(=O)(=O)CCN,[CH2-]C(=O)OCNS(=O)(=O)CCN,54.1
CC(=O)OC[N]S(=O)(=O)CCN,CC(=O)OC[N-]S(=O)(=O)CCN,84.6
CC(=O)OCNS(=O)(=O)[CH]CN,CC(=O)OCNS(=O)(=O)[CH-]CN,53.7
COC1=C[N]N=C1Cl,COc1c[n-]nc1Cl,65.6
O=C([CH]O)Nc1cccc(O)c1,O=C([CH-]O)Nc1cccc(O)c1,34.6
O=C(CO)[N]c1cccc(O)c1,O=C(CO)[N-]c1cccc(O)c1,72.3
[O]c1cccc(NC(=O)CO)c1,O=C(CO)Nc1cccc([O-])c1,63.3
CCCOC1Cc2c(C=N[O])c(CN)cc(OC)c21,CCCOC1Cc2c(C=N[O-])c(CN)cc(OC)c21,47.6
CCCOC1Cc2c(C=NO)c(C[NH])cc(OC)c21,CCCOC1Cc2c(C=NO)c(C[NH-])cc(OC)c21,30.3
[CH2]C(=O)c1cc(Cl)no1,[CH2-]C(=O)c1cc(Cl)no1,60.7